Computed tautomers (gas phase, 298.15 K, ±0.02 eV):

tautomer A: tautomer B | ΔH (A to B) (eV) | ΔG (A to B) (eV)
N#CCS(=O)(=O)NC=[N+]([O-])O: N#CCS(=O)(=O)NC[N+](=O)[O-] | -0.539 | -0.518
C=C(O)N=c1[nH]c(C(N)=O)cs1: CC(=O)Nc1nc(C(N)=O)cs1 | -1.388 | -1.393
C=C(O)N=c1[nH]c(C(=N)O)cs1: CC(=O)Nc1nc(C(N)=O)cs1 | -2.007 | -2.054
CC(=O)Nc1nc(C(=N)O)cs1: CC(=O)Nc1nc(C(N)=O)cs1 | -0.528 | -0.550
CC(=O)N=c1[nH]c(C(=N)O)cs1: CC(=O)Nc1nc(C(N)=O)cs1 | -0.943 | -0.979
C=CCN=C(O)C(N)=C(O)O: C=CCNC(=O)C(N)C(=O)O | -1.021 | -1.027
C=CCNC(O)C(=N)C(=O)O: C=CCNC(=O)C(N)C(=O)O | -1.221 | -1.201
C=CCN=C(O)C(N)C(=O)O: C=CCNC(=O)C(N)C(=O)O | -0.580 | -0.571
C=CCNC(=O)C(=N)C(O)O: C=CCNC(=O)C(N)C(=O)O | -1.034 | -0.991
C=C(O)c1ccccc1C(C)=O: CC(=O)c1ccccc1C(C)=O | -0.451 | -0.482
C=C(O)c1ccccc1C(=C)O: CC(=O)c1ccccc1C(C)=O | -0.987 | -1.025